# Computed tautomeric equilibria (isolated molecules, 298.15 K, ±2 kJ/mol)

tautomer A: tautomer B; ΔH (A to B) (kJ/mol); ΔG (A to B) (kJ/mol); B at equilibrium (%)
COC(=O)CC(=O)C=[N+]([O-])O: COC(=O)CC(O)=C[N+](=O)[O-]; -17.2; -16.8; >99
COC(O)=CC(O)=C=[N+]([O-])O: COC(=O)CC(O)=C[N+](=O)[O-]; -273.0; -268.6; >99
COC(=O)C=C(O)C[N+](=O)[O-]: COC(=O)CC(O)=C[N+](=O)[O-]; 8.7; 9.6; 2
COCC(O)=Cc1ccc([N+](=O)[O-])cc1: COC=C(O)Cc1ccc([N+](=O)[O-])cc1; 10.7; 7.9; 4
COCC(=O)Cc1ccc([N+](=O)[O-])cc1: COC=C(O)Cc1ccc([N+](=O)[O-])cc1; 29.0; 29.4; <1
COCC(O)=Cc1cccs1: COC=C(O)Cc1cccs1; 11.7; 8.8; 3
COCC(=O)Cc1cccs1: COC=C(O)Cc1cccs1; 30.3; 28.8; <1
COCC(=O)CCc1ccccc1: COCC(O)=CCc1ccccc1; 36.4; 36.0; <1
COC=C(O)CCc1ccccc1: COCC(O)=CCc1ccccc1; 7.6; 8.3; 3
C=C(O)CCOC: COCC=C(C)O; -8.7; -8.7; 97
COCCC(C)=O: COCC=C(C)O; 33.0; 39.0; <1
COCCC(=O)Cc1ccc(N)cc1: COCC=C(O)Cc1ccc(N)cc1; 33.0; 36.0; <1
COCCC(O)=Cc1ccc(N)cc1: COCC=C(O)Cc1ccc(N)cc1; 9.1; 9.0; 3
COCCC(=O)CCCl: COCCC(O)=CCCl; 32.5; 35.0; <1
COCC=C(O)CCCl: COCCC(O)=CCCl; 2.2; -0.1; 51
COc1ccc(CC(=O)CCO)cc1: COc1ccc(C=C(O)CCO)cc1; 34.6; 35.6; <1
COc1ccc(CC(O)=CCO)cc1: COc1ccc(C=C(O)CCO)cc1; -7.9; -7.6; 96